Conformers of C#C[C@@H]1C[N@@]1[C@@H](COC)[C@@H]1CCCCCc2cnccc21 (computed, isolated molecules, atoms numbered as in the SMILES, hydrogens last, ±0.4 kJ/mol):

{"conformer": "1", "shape": "C4-N5-C6-C7 143°; N5-C6-C7-O8 74°; C6-C7-O8-C9 -84°; N5-C6-C10-C11 -169°", "energy_above_the_lowest_kj_per_mol": 0.0}
{"conformer": "2", "shape": "C4-N5-C6-C7 151°; N5-C6-C7-O8 -63°; C6-C7-O8-C9 177°; N5-C6-C10-C11 -161°", "energy_above_the_lowest_kj_per_mol": 2.0}
{"conformer": "3", "shape": "C4-N5-C6-C7 153°; N5-C6-C7-O8 -173°; C6-C7-O8-C9 -178°; N5-C6-C10-C11 -97°", "energy_above_the_lowest_kj_per_mol": 4.5}
{"conformer": "4", "shape": "C4-N5-C6-C7 142°; N5-C6-C7-O8 73°; C6-C7-O8-C9 -84°; N5-C6-C10-C11 67°", "energy_above_the_lowest_kj_per_mol": 10.7}
{"conformer": "5", "shape": "C4-N5-C6-C7 76°; N5-C6-C7-O8 -66°; C6-C7-O8-C9 -81°; N5-C6-C10-C11 55°", "energy_above_the_lowest_kj_per_mol": 13.5}